Calculated vibrations (isolated molecules, harmonic)

NC(=O)[C@@H]1CC[C@H]2NCCC[C@H]2N1, C9H17N3O:

Harmonic vibrations (cm^-1): 34, 60, 104, 171, 178, 267, 290, 310, 334, 371, 392, 410, 450, 475, 495, 541, 571, 631, 674, 680, 729, 781, 787, 836, 848, 873, 906, 909, 940, 949, 1008, 1022, 1041, 1056, 1095, 1104, 1110, 1114, 1149, 1159, 1166, 1194, 1217, 1249, 1266, 1293, 1300, 1313, 1334, 1355, 1361, 1368, 1371, 1380, 1390, 1394, 1404, 1415, 1480, 1486, 1491, 1494, 1507, 1510, 1512, 1578, 1759, 2933, 2941, 3024, 3031, 3042, 3045, 3053, 3062, 3082, 3087, 3092, 3092, 3122, 3518, 3528, 3572, 3728
Zero-point energy: 169.3 kcal/mol
Entropy at 298.15 K (vibrations below 60 cm^-1 counted as 60): 442.3 J/(mol K)
Rotational constants (GHz): 1.632, 0.536, 0.439

COC(=O)[C@@H](CCOc1nnno1)O[C@@H]1CCNCS1, C10H16N4O5S:

Harmonic vibrations (cm^-1): 24, 30, 32, 49, 58, 79, 90, 99, 127, 141, 150, 165, 195, 224, 248, 272, 288, 330, 349, 372, 389, 409, 436, 459, 469, 500, 524, 606, 657, 667, 674, 692, 727, 766, 772, 780, 801, 833, 870, 904, 930, 954, 967, 992, 1002, 1015, 1034, 1042, 1050, 1072, 1096, 1112, 1140, 1156, 1165, 1176, 1186, 1204, 1219, 1238, 1252, 1266, 1275, 1296, 1316, 1323, 1344, 1362, 1388, 1392, 1404, 1411, 1417, 1428, 1452, 1468, 1475, 1477, 1479, 1481, 1497, 1508, 1509, 1513, 1635, 1806, 2967, 3001, 3016, 3053, 3062, 3063, 3068, 3088, 3095, 3111, 3115, 3125, 3152, 3158, 3186, 3526
Zero-point energy: 178.7 kcal/mol
Entropy at 298.15 K (vibrations below 60 cm^-1 counted as 60): 605.7 J/(mol K)
Rotational constants (GHz): 0.395, 0.250, 0.176

CC(=O)[C@@H]1CCC=C[C@@H]1c1ccc(C#N)cc1, C15H15NO:

Harmonic vibrations (cm^-1): 44, 51, 72, 79, 117, 130, 157, 160, 191, 217, 261, 278, 332, 364, 382, 414, 464, 489, 498, 531, 548, 563, 572, 629, 652, 666, 727, 753, 768, 804, 839, 861, 866, 889, 917, 959, 973, 984, 995, 998, 1027, 1040, 1045, 1066, 1080, 1121, 1130, 1165, 1200, 1210, 1222, 1233, 1246, 1259, 1286, 1307, 1320, 1326, 1333, 1369, 1380, 1393, 1402, 1425, 1446, 1468, 1483, 1485, 1504, 1543, 1608, 1656, 1703, 1758, 2279, 3021, 3036, 3040, 3045, 3052, 3068, 3089, 3112, 3153, 3163, 3174, 3188, 3192, 3208, 3210
Zero-point energy: 165.1 kcal/mol
Entropy at 298.15 K (vibrations below 60 cm^-1 counted as 60): 516.8 J/(mol K)
Rotational constants (GHz): 0.819, 0.317, 0.271

CC(=O)[C@@H]1CCC=C[C@H]1c1ccc(C#N)cc1, C15H15NO:

Harmonic vibrations (cm^-1): 33, 40, 56, 61, 117, 122, 149, 151, 184, 219, 262, 282, 290, 354, 372, 409, 443, 484, 494, 546, 568, 572, 592, 602, 654, 670, 731, 751, 760, 828, 852, 861, 877, 890, 933, 965, 981, 985, 993, 995, 1009, 1033, 1041, 1068, 1102, 1111, 1129, 1183, 1188, 1199, 1220, 1224, 1232, 1261, 1285, 1300, 1320, 1326, 1361, 1371, 1380, 1385, 1405, 1425, 1447, 1471, 1482, 1484, 1498, 1545, 1610, 1659, 1701, 1768, 2280, 3019, 3022, 3037, 3038, 3045, 3068, 3087, 3108, 3153, 3162, 3175, 3180, 3193, 3206, 3210
Zero-point energy: 164.9 kcal/mol
Entropy at 298.15 K (vibrations below 60 cm^-1 counted as 60): 523.9 J/(mol K)
Rotational constants (GHz): 0.870, 0.283, 0.240

CN(C)/C=C/[C@@H]1C[C@H]1CN, C8H16N2:

Harmonic vibrations (cm^-1): 45, 66, 96, 120, 168, 191, 235, 239, 267, 290, 333, 343, 420, 441, 469, 503, 608, 801, 808, 834, 848, 877, 918, 955, 979, 995, 1044, 1063, 1083, 1109, 1115, 1121, 1128, 1146, 1176, 1181, 1211, 1229, 1247, 1303, 1329, 1346, 1370, 1379, 1409, 1447, 1458, 1472, 1492, 1498, 1507, 1514, 1517, 1527, 1652, 1704, 2966, 2972, 2975, 3064, 3084, 3084, 3108, 3129, 3132, 3137, 3154, 3169, 3171, 3230, 3497, 3586
Zero-point energy: 147.4 kcal/mol
Entropy at 298.15 K (vibrations below 60 cm^-1 counted as 60): 444.5 J/(mol K)
Rotational constants (GHz): 2.351, 0.609, 0.526